**Computed bond dissociation enthalpy by substituent (isolated molecules, 298.15 K, machine-learned potential, ±0.02 eV)**

substituent	molecule	product	bond dissociation enthalpy (eV)
4-nitrophenyl	CC(C)CC(=N)OCc1ccc([N+](=O)[O-])cc1	CC(C)CC(=[N])OCc1ccc([N+](=O)[O-])cc1 + [H]	4.217
4-methylphenyl	Cc1ccc(COC(=N)CC(C)C)cc1	Cc1ccc(COC(=[N])CC(C)C)cc1 + [H]	4.237
methyl	CCOC(=N)CC(C)C	CCOC(=[N])CC(C)C + [H]	4.239
isopropenyl	C=C(C)COC(=N)CC(C)C	C=C(C)COC(=[N])CC(C)C + [H]	4.245
H	COC(=N)CC(C)C	COC(=[N])CC(C)C + [H]	4.250
vinyl	C=CCOC(=N)CC(C)C	C=CCOC(=[N])CC(C)C + [H]	4.251
propargyl	C#CCCOC(=N)CC(C)C	C#CCCOC(=[N])CC(C)C + [H]	4.254